# Bonds broken and formed (computed, isolated molecules, 298.15 K, bond dissociation enthalpies in kcal/mol, from a machine-learned potential, ±0.5 kcal/mol)

Fc1ccc(C=CCl)cc1 + ammonia (N) → Nc1ccc(F)cc1 + vinyl chloride (C=CCl): ΔH 8.6 kcal/mol
  broken: C-C in Fc1ccc(C=CCl)cc1 117.4, N-H in ammonia (N) 107.2
  formed: C-N in Nc1ccc(F)cc1 103.8, C-H in vinyl chloride (C=CCl) 112.2